Heats of reaction, computed (isolated molecules, 298.15 K, ±0.03 eV)

reaction: ΔH (eV); Gibbs energy of reaction (eV); log10 K
O=[N+]([O-])C1CCCOC1 + 3 [H][H] = NC1CCCOC1 + 2 O: -4.520; -4.370; 73.9
O=[N+]([O-])C1CCCOC1 + ClCl = O=[N+]([O-])C1CCC(Cl)OC1 + Cl: -1.468; -1.427; 24.1